Computed reaction enthalpies from bond strengths (isolated molecules, 298.15 K, bond dissociation enthalpies in kJ/mol, machine-learned potential, ±1.9 kJ/mol):

NCc1nc(N)cs1 + hydrogen peroxide (OO) -> hydroxylamine (NO) + Nc1csc(CO)n1: ΔH -91 kJ/mol
  broken: N-C in NCc1nc(N)cs1 293, O-O in hydrogen peroxide (OO) 210
  formed: N-O in hydroxylamine (NO) 266, C-O in Nc1csc(CO)n1 328

Nc1csc(F)n1 + chlorine (ClCl) -> Nc1nc(F)sc1Cl + hydrogen chloride (Cl): ΔH -105 kJ/mol
  broken: C-H in Nc1csc(F)n1 477, Cl-Cl in chlorine (ClCl) 242
  formed: C-Cl in Nc1nc(F)sc1Cl 393, H-Cl in hydrogen chloride (Cl) 431

Nc1csc(N)n1 + methane (C) -> methylamine (CN) + Nc1cscn1: ΔH 60 kJ/mol
  broken: N-C in Nc1csc(N)n1 443, C-H in methane (C) 438
  formed: N-C in methylamine (CN) 352, C-H in Nc1cscn1 469

Nc1csc(O)n1 + hydrogen chloride (Cl) -> Oc1nc(Cl)cs1 + ammonia (N): ΔH 25 kJ/mol
  broken: C-N in Nc1csc(O)n1 449, Cl-H in hydrogen chloride (Cl) 431
  formed: C-Cl in Oc1nc(Cl)cs1 406, N-H in ammonia (N) 449

Nc1csc(S)n1 + hydrogen chloride (Cl) -> Nc1csc(Cl)n1 + hydrogen sulfide (S): ΔH 24 kJ/mol
  broken: C-S in Nc1csc(S)n1 365, Cl-H in hydrogen chloride (Cl) 431
  formed: C-Cl in Nc1csc(Cl)n1 392, S-H in hydrogen sulfide (S) 380

Nc1cscn1 + chlorine (ClCl) -> Nc1csc(Cl)n1 + hydrogen chloride (Cl): ΔH -112 kJ/mol
  broken: C-H in Nc1cscn1 469, Cl-Cl in chlorine (ClCl) 242
  formed: C-Cl in Nc1csc(Cl)n1 392, H-Cl in hydrogen chloride (Cl) 431